Distorted molecules, computed positions (nm), relaxed positions (nm), forces (kJ/mol/nm, ±9) and work on the way back, half of force times distance (kJ/mol). Atoms in the order of the SMILES, hydrogens last

C=CCC[C@@H](CCl)C(=O)O

atom x y z x0 y0 z0 Fx Fy Fz work
C1 -0.0889 0.1781 0.2319 -0.0917 0.1695 0.2218 -5936 -5679 -1581 40.7
C2 -0.1238 0.0507 0.1938 -0.1121 0.0429 0.1857 7131 1421 444 34.4
C3 -0.0090 -0.0503 0.1641 -0.0037 -0.0580 0.1636 306 -421 -294 2.5
C4 -0.0246 -0.1219 0.0159 -0.0076 -0.1198 0.0238 8849 7518 3888 98.5
C5 0.0007 -0.0039 -0.0898 0.0014 -0.0170 -0.0884 3034 -6010 1337 41.4
C6 0.1185 0.0875 -0.0738 0.1227 0.0745 -0.0798 683 -228 -864 5.5
Cl7 0.2656 -0.0173 -0.0993 0.2755 -0.0180 -0.0869 178 445 494 3.8
C8 -0.0018 -0.0801 -0.2161 -0.0059 -0.0850 -0.2233 -1768 -109 1291 -0.8
O9 -0.0249 -0.1926 -0.2388 -0.0239 -0.2023 -0.2417 59 -4569 1048 20.7
O10 -0.0007 -0.0002 -0.3090 0.0075 0.0031 -0.3247 2110 3692 -9811 91.8
H11 0.0032 0.2045 0.2356 0.0083 0.2074 0.2390 5309 2077 678 17.7
H12 -0.1792 0.2222 0.2482 -0.1738 0.2381 0.2364 -1444 2798 748 13.9
H13 -0.2149 0.0183 0.1689 -0.2138 0.0085 0.1698 -3490 -912 -369 2.4
H14 0.1025 -0.0120 0.1821 0.0936 -0.0124 0.1827 -2289 2 -881 9.9
H15 -0.0025 -0.1241 0.2451 -0.0146 -0.1390 0.2361 -728 -382 -329 8.7
H16 0.0622 -0.1852 0.0208 0.0738 -0.1913 0.0129 932 -130 -491 7.7
H17 -0.0877 -0.1897 0.0093 -0.1001 -0.1761 0.0108 -6844 -4759 -1154 9.2
H18 -0.0687 0.0550 -0.0600 -0.0852 0.0501 -0.0836 -5495 3843 201 33.5
H19 0.1234 0.1555 -0.1751 0.1247 0.1446 -0.1625 -326 -911 3203 24.9
H20 0.1084 0.1218 0.0378 0.1228 0.1287 0.0141 880 266 -2498 36.9
H21 0.0210 -0.0609 -0.4253 0.0019 -0.0484 -0.4061 -1151 2047 4940 71.2

Sum of the work: 574.6 kJ/mol. Energy above the relaxed shape: 632.3 kJ/mol

CS(=O)(=O)COC(=O)OCc1cccs1

atom x y z x0 y0 z0 Fx Fy Fz work
C1 0.1510 0.1441 0.0738 0.1459 0.1501 0.0668 -387 6772 -8631 51.5
S2 0.0476 0.2975 0.0791 0.0536 0.2995 0.0839 3530 -633 6781 26.2
O3 0.0089 0.3058 0.2219 -0.0064 0.3005 0.2137 -968 -845 -2372 19.4
O4 0.1350 0.4044 0.0492 0.1343 0.4094 0.0396 416 1348 -2117 13.4
C5 -0.0815 0.2837 -0.0309 -0.0770 0.2866 -0.0388 420 558 -3256 14.6
O6 -0.1650 0.1794 -0.0015 -0.1616 0.1762 -0.0141 -113 -3512 -1805 16.8
C7 -0.1350 0.0572 -0.0836 -0.1324 0.0654 -0.0843 2393 5063 455 23.7
O8 -0.0469 0.0517 -0.1626 -0.0458 0.0558 -0.1671 1012 694 -782 3.7
O9 -0.2105 -0.0332 -0.0525 -0.2156 -0.0298 -0.0450 -4930 -261 3786 26.3
C10 -0.1858 -0.1588 -0.0933 -0.1843 -0.1613 -0.0974 4786 -676 -3540 11.7
C11 -0.0666 -0.2213 -0.0253 -0.0689 -0.2217 -0.0256 -2867 746 -224 3.2
C12 0.0547 -0.2261 -0.0746 0.0622 -0.2246 -0.0656 3899 -915 554 16.4
C13 0.1405 -0.2907 0.0203 0.1474 -0.2855 0.0301 2850 133 1476 17.4
C14 0.0843 -0.3208 0.1452 0.0794 -0.3270 0.1412 1829 -345 -2347 1.3
S15 -0.0725 -0.2881 0.1275 -0.0876 -0.2929 0.1298 -4384 144 2023 35.1
H16 0.1844 0.1323 -0.0364 0.1826 0.1418 -0.0351 -459 285 1494 2.7
H17 0.0929 0.0754 0.0876 0.0839 0.0651 0.0939 -5678 -7622 2245 71.9
H18 0.2306 0.1554 0.1244 0.2283 0.1603 0.1372 4958 1000 4105 23.0
H19 -0.1391 0.3745 -0.0262 -0.1354 0.3774 -0.0257 -13 552 182 0.8
H20 -0.0258 0.2831 -0.1352 -0.0315 0.2820 -0.1373 -1320 -363 1721 2.2
H21 -0.2649 -0.2183 -0.0853 -0.2759 -0.2175 -0.0827 -3548 -1841 604 19.6
H22 -0.1610 -0.1476 -0.2052 -0.1624 -0.1529 -0.2035 -202 -715 1421 3.2
H23 0.0925 -0.1780 -0.1615 0.0949 -0.1830 -0.1597 -79 14 -636 -0.7
H24 0.2519 -0.3014 0.0231 0.2538 -0.2981 0.0173 -1052 182 -992 2.2
H25 0.1282 -0.3733 0.2289 0.1187 -0.3761 0.2286 -92 235 -146 0.1

Sum of the work: 405.8 kJ/mol. Energy above the relaxed shape: 389.9 kJ/mol

O=C(CO)CC(=O)CF

atom x y z x0 y0 z0 Fx Fy Fz work
O1 -0.0001 -0.1240 -0.1049 -0.0042 -0.1262 -0.0979 -4349 -6703 -1272 11.8
C2 0.0236 -0.0148 -0.0813 0.0326 -0.0123 -0.0786 8190 2837 453 41.0
C3 0.1747 0.0094 -0.1104 0.1711 0.0310 -0.1190 -2901 6183 -2748 83.8
O4 0.2386 -0.0769 -0.1935 0.2389 -0.0702 -0.1870 1633 1814 537 8.1
C5 -0.0509 0.0864 -0.0183 -0.0577 0.0909 -0.0151 -6011 -161 -1497 17.7
C6 -0.1596 0.0191 0.0675 -0.1637 0.0251 0.0700 -1212 -333 1025 2.8
O7 -0.2797 0.0316 0.0634 -0.2819 0.0400 0.0516 161 530 -986 7.9
C8 -0.1146 -0.0676 0.1855 -0.1156 -0.0642 0.1825 -1105 -373 -331 0.4
F9 0.0177 -0.0503 0.2071 0.0203 -0.0475 0.2034 1413 -382 111 1.1
H10 0.2187 0.0596 -0.0283 0.2239 0.0598 -0.0273 1228 -432 1116 3.7
H11 0.1519 0.1130 -0.1769 0.1631 0.1207 -0.1813 849 -1825 1063 -4.6
H12 0.1898 -0.1528 -0.1831 0.1819 -0.1479 -0.1826 -1560 -3214 7 -1.7
H13 -0.0981 0.1561 -0.0922 -0.1072 0.1477 -0.0938 -40 -1005 121 4.3
H14 -0.0246 0.1550 0.0484 0.0018 0.1598 0.0452 3078 2431 2652 42.2
H15 -0.1651 -0.0302 0.2805 -0.1687 -0.0390 0.2741 137 -888 -1388 8.1
H16 -0.1402 -0.1751 0.1501 -0.1342 -0.1680 0.1555 488 1521 1138 9.9

Sum of the work: 236.5 kJ/mol. Energy above the relaxed shape: 249.2 kJ/mol

COc1cccnc1Oc1ccccc1

atom x y z x0 y0 z0 Fx Fy Fz work
C1 0.1521 -0.1858 0.3247 0.1571 -0.1735 0.3362 2348 7720 -342 51.4
O2 0.0889 -0.1434 0.1954 0.0896 -0.1416 0.2159 1476 -1785 5427 54.5
C3 0.1181 -0.0144 0.1791 0.1164 -0.0202 0.1628 -3448 -3293 -7008 69.6
C4 0.2101 0.0707 0.2183 0.2028 0.0741 0.2144 275 3451 -1066 6.9
C5 0.2238 0.1967 0.1463 0.2193 0.1955 0.1462 -941 1108 -1463 1.5
C6 0.1491 0.2233 0.0210 0.1488 0.2165 0.0301 1127 -6688 6680 53.0
N7 0.0661 0.1184 -0.0129 0.0639 0.1252 -0.0212 -470 560 -2385 12.3
C8 0.0535 0.0027 0.0413 0.0486 0.0124 0.0429 -169 2757 2236 15.6
O9 -0.0513 -0.0918 -0.0037 -0.0348 -0.0833 -0.0049 5145 248 5236 40.4
C10 -0.1102 -0.0596 -0.1106 -0.1110 -0.0522 -0.1167 -2170 116 -5392 17.7
C11 -0.0838 -0.1231 -0.2352 -0.0823 -0.1175 -0.2353 5120 -1696 5602 -1.2
C12 -0.1524 -0.0997 -0.3392 -0.1628 -0.0948 -0.3465 -7054 3487 -4724 62.5
C13 -0.2803 -0.0042 -0.3439 -0.2704 -0.0072 -0.3381 6305 -1322 8781 58.7
C14 -0.2992 0.0656 -0.2092 -0.2979 0.0574 -0.2180 2513 -4534 -5980 46.5
C15 -0.2120 0.0277 -0.1094 -0.2183 0.0351 -0.1063 -1967 2498 2021 18.6
H16 0.2653 -0.1659 0.3144 0.2653 -0.1739 0.3216 -1556 -1227 -9 4.9
H17 0.1308 -0.1005 0.4155 0.1314 -0.1030 0.4155 -19 -2005 -2403 2.5
H18 0.1182 -0.2698 0.3613 0.1237 -0.2728 0.3636 -1381 -4407 1056 4.0
H19 0.2621 0.0605 0.3062 0.2573 0.0553 0.3056 1127 -287 1722 -2.5
H20 0.2866 0.2741 0.1982 0.2864 0.2710 0.1843 -545 -760 -915 7.6
H21 0.1560 0.3054 -0.0338 0.1586 0.3084 -0.0259 79 3202 -2252 -4.0
H22 0.0096 -0.1916 -0.2364 0.0019 -0.1852 -0.2393 -1682 989 -117 9.8
H23 -0.1303 -0.1526 -0.4261 -0.1411 -0.1454 -0.4394 215 -549 -1468 6.6
H24 -0.3333 0.0107 -0.4241 -0.3328 0.0103 -0.4246 -2662 722 -4113 0.2
H25 -0.3736 0.1342 -0.2068 -0.3816 0.1254 -0.2109 -1961 1927 747 -2.2
H26 -0.2327 0.0794 -0.0156 -0.2381 0.0846 -0.0124 293 -233 130 -1.2

Sum of the work: 533.8 kJ/mol. Energy above the relaxed shape: 555.6 kJ/mol